Computed tautomeric equilibria (isolated molecules, 298.15 K, ±0.014 eV):

tautomer A	tautomer B	ΔH (A to B) (eV)	ΔG (A to B) (eV)	B at equilibrium (%)
O=C(O)CCP(=O)(O)O	O=P(O)(O)CC=C(O)O	0.847	0.826	<1
O=[N+]([O-])CCCl	[O-][N+](O)=CCCl	0.513	0.501	<1
C#CBCC(C)=O	C#CBC=C(C)O	-0.074	-0.016	65
C#CBCC(C)=O	C#CBCC(=C)O	0.538	0.555	<1
C=CC(=O)COC	C=CC(O)=COC	0.159	0.184	<1
O=[N+]([O-])CC#CCS	[O-][N+](O)=CC#CCS	0.288	0.290	<1
Oc1ncc(F)cn1	O=c1ncc(F)c[nH]1	0.232	0.217	<1